# Calculated bonds broken and formed (gas phase, 298.15 K, bond dissociation enthalpies in kJ/mol, ±2 kJ/mol)

O=C(O)c1ccc(OP(=O)(O)O)cc1 + [H][H] -> O=C(O)c1ccccc1 + O=P(O)(O)O: ΔH -70.1 kJ/mol
  broken: C-O in O=C(O)c1ccc(OP(=O)(O)O)cc1 446.3, H-H in [H][H] 435.4
  formed: C-H in O=C(O)c1ccccc1 472.0, O-H in O=P(O)(O)O 479.8

O=C(O)c1ccc(S)cc1 + ClCl -> Cl + O=C(O)c1ccc(S)c(Cl)c1: ΔH -120.3 kJ/mol
  broken: H-C in O=C(O)c1ccc(S)cc1 475.8, Cl-Cl in ClCl 242.0
  formed: H-Cl in Cl 431.1, C-Cl in O=C(O)c1ccc(S)c(Cl)c1 407.0

O=C(O)c1ccc([N+](=O)[O-])cc1 + [H][H] -> O=[N+]([O-])c1ccccc1 + O=CO: ΔH -7.1 kJ/mol
  broken: C-C in O=C(O)c1ccc([N+](=O)[O-])cc1 443.4, H-H in [H][H] 435.4
  formed: C-H in O=[N+]([O-])c1ccccc1 474.3, C-H in O=CO 411.6